**Geometry (calculated, isolated molecules, Å, at the energy minimum)**

22
C9H11ClO
C 1.3788 0.5273 1.5389
H -0.7821 -1.9047 -1.0198
C -0.0454 1.7064 -2.1126
H -0.1329 -3.8126 1.7113
C 0.4391 -2.9185 1.6922
C 1.0823 -1.8959 1.6801
H -0.3800 1.5160 2.2280
H -0.6846 -0.0477 1.4538
H -0.1193 1.1612 -3.0486
C -0.2828 0.7800 -0.9408
H 2.0641 1.3645 1.5027
H -2.4673 0.6556 -1.1964
H 0.5431 0.0637 -0.8771
C 1.8779 -0.7115 1.6554
Cl 1.5809 2.4319 -2.0513
O -0.3258 1.5908 0.2233
C -0.0743 0.8581 1.4157
C -1.5773 0.0414 -1.1119
H 2.9478 -0.8517 1.7347
H -2.6140 -1.7888 -1.2485
H -0.7641 2.5216 -2.0986
C -1.6642 -1.2871 -1.1305
SMILES: C#C/C=C\CO[C@@H](C=C)CCl

15
C4H7ClO2S
C 0.7791 1.5489 1.4641
H -1.2979 1.0300 1.2048
C -0.4066 1.1728 0.5903
S -1.4539 -0.5075 -1.3249
C -0.1565 -0.1063 -0.1700
H 0.5721 2.4942 1.9605
H 1.6672 1.6811 0.8413
O 1.0108 0.6006 2.4833
H -0.6316 1.9643 -0.1278
C -0.7605 -2.0091 -2.0018
H -1.5807 -2.6234 -2.3546
H 1.2992 -0.2046 2.0442
Cl 0.3381 -1.7245 -3.3714
H -0.1930 -2.5100 -1.2245
O 0.8144 -0.8068 -0.0136
SMILES: O=C(CCO)SCCl

27
C9H15NO2
H 1.5764 1.5962 2.7066
C -0.4767 1.8443 0.2078
H -0.9246 2.5643 2.1471
H -0.0476 -2.9402 -1.3457
C 0.4709 -0.7505 -2.8968
H -2.0322 1.3254 1.5411
H -0.0821 -1.5320 -3.4183
H 0.4882 1.5554 4.0865
H 0.2716 -2.2109 0.2350
C -1.3615 -0.5463 -1.1996
H 0.2036 0.2115 -3.3328
H 1.5353 -0.9225 -3.0623
C 0.8917 0.9593 3.2668
H -1.6194 -0.5737 -0.1405
C -0.9848 1.6071 1.6288
H 1.4154 0.0952 3.6621
H 1.5732 -2.3602 -0.9587
C 0.5090 -2.1595 -0.8270
H -1.9194 -1.3418 -1.6940
C 0.1266 -0.7911 -1.4039
H 2.0841 -0.0079 -0.8288
O -0.5270 -0.6441 2.2168
C 1.0209 0.2198 -0.7286
H -1.6778 0.4045 -1.6232
C -0.2307 0.5223 2.3700
N 0.7531 1.2665 -0.0671
O -1.0361 2.6090 -0.5412
SMILES: CC(=O)CC(=O)/N=C\C(C)(C)C

17
C5H9NO2
H -0.4823 -0.8564 -0.8466
C 1.4842 -2.7504 0.5412
H 1.6305 -2.2309 1.5047
H -2.3389 2.3584 1.1076
H 2.5148 -1.4257 -0.7374
H -0.0980 1.5845 1.3903
H -3.1753 1.8838 -0.3864
C 0.5372 -0.7163 -0.4917
H 0.3526 2.2938 -0.1696
H -1.8679 3.0854 -0.4458
C -0.0449 1.3933 0.3124
C 1.5097 -1.8458 -0.6707
O -1.3242 1.1008 -0.1915
H 1.2919 -2.4394 -1.5552
C -2.2174 2.1682 0.0372
O 1.3217 -3.9434 0.4946
N 0.9064 0.3403 0.1069
SMILES: COC/N=C/CC=O

18
C7H8N2O
H 0.7336 3.4934 -0.8993
N 0.7840 0.8853 -0.5456
H -2.4072 0.2207 0.0269
O -0.9466 2.3173 -1.2058
H -1.3047 -2.6897 0.4954
H 2.5006 -3.7689 1.9603
C -0.6937 -2.0390 1.1221
H -0.4358 4.0219 -2.1408
C -0.5009 1.1924 -0.6258
C 0.0767 3.1711 -1.7056
N 0.7817 -0.3088 0.0955
H -1.2615 -1.8548 2.0346
C 1.5937 -3.2718 1.7197
H 0.6718 2.6578 -2.4590
C -0.4539 -0.7399 0.4118
H 1.6480 -0.7729 0.2984
C 0.5494 -2.7298 1.4600
C -1.3352 0.2158 -0.0428
SMILES: C#CCc1cc(OC)n[nH]1

26
C11H12O3
H 1.0506 -4.4358 1.0234
H -3.1404 4.3409 -1.3316
H -3.0106 4.4414 1.3943
C -1.5015 2.7974 1.0693
O -1.7249 2.8413 -1.1503
H 0.3406 0.7494 0.4713
C 0.1434 0.7960 -1.6383
C 1.0783 -1.8538 -0.2645
C 1.2469 -3.5749 1.6614
H -1.1594 2.5222 2.0511
H -0.3478 1.2336 -2.4948
O 1.0196 -0.1625 -2.0223
H 0.3007 -3.2681 2.1051
C -1.0827 2.2471 -0.1045
C -2.4659 3.7981 0.7269
H 1.9452 -3.8528 2.4440
C -0.1474 -2.2701 -0.5919
H -0.6849 -1.8183 -1.4125
H -0.6358 -3.0637 -0.0467
H 2.1815 -0.0141 -0.3148
O 2.9622 -2.0235 1.1088
C -2.5603 3.7804 -0.6230
C 1.8055 -0.7659 -1.0103
C 1.8498 -2.4513 0.8585
H 2.6681 -1.1918 -1.5187
C -0.1309 1.1988 -0.3898
SMILES: C=C(CO/C=C/c1ccco1)C(C)=O